Calculated tautomers (isolated molecules, 298.15 K, ±2 kJ/mol)

{"tautomer_a": "CC(C)c1nccc(CO)n1", "tautomer_b": "CC(C)=C1N=CC=C(CO)N1", "delta_h_a_to_b_kj_per_mol": 100, "delta_g_a_to_b_kj_per_mol": 96, "b_at_equilibrium": "<1"}
{"tautomer_a": "CC(C)c1nccc(CO)n1", "tautomer_b": "CC(C)=C1N=C(CO)C=CN1", "delta_h_a_to_b_kj_per_mol": 87, "delta_g_a_to_b_kj_per_mol": 83, "b_at_equilibrium": "<1"}
{"tautomer_a": "COCC(=O)CCc1ccccc1", "tautomer_b": "COCC(O)=CCc1ccccc1", "delta_h_a_to_b_kj_per_mol": 36, "delta_g_a_to_b_kj_per_mol": 36, "b_at_equilibrium": "<1"}
{"tautomer_a": "COCC(=O)CCc1ccccc1", "tautomer_b": "COC=C(O)CCc1ccccc1", "delta_h_a_to_b_kj_per_mol": 29, "delta_g_a_to_b_kj_per_mol": 28, "b_at_equilibrium": "<1"}
{"tautomer_a": "CC(CF)C(=O)O", "tautomer_b": "CC(CF)=C(O)O", "delta_h_a_to_b_kj_per_mol": 97, "delta_g_a_to_b_kj_per_mol": 96, "b_at_equilibrium": "<1"}
{"tautomer_a": "Nc1ccc(CCN=O)cc1", "tautomer_b": "Nc1ccc(CC=NO)cc1", "delta_h_a_to_b_kj_per_mol": -64, "delta_g_a_to_b_kj_per_mol": -63, "b_at_equilibrium": ">99"}